**Reaction enthalpies from bond strengths, computed (gas phase, 298.15 K, bond dissociation enthalpies in kcal/mol, machine-learned potential, ±0.5 kcal/mol)**

C=NC(=O)CC(N)=O + [H][H] (hydrogen) → C=NC=O + CC(N)=O (acetamide): ΔH -0.5 kcal/mol
  broken: C-C in C=NC(=O)CC(N)=O 67.5, H-H in [H][H] (hydrogen) 104.1
  formed: C-H in C=NC=O 73.6, C-H in CC(N)=O (acetamide) 98.5

CC(=O)NCC(CCC#N)C(C)C + O (water) → CC(=O)NCC(CO)C(C)C + CC#N (acetonitrile): ΔH 8.3 kcal/mol
  broken: C-C in CC(=O)NCC(CCC#N)C(C)C 83.9, O-H in O (water) 118.6
  formed: C-O in CC(=O)NCC(CO)C(C)C 97.9, C-H in CC#N (acetonitrile) 96.3